# Computed vibrations of COC[C@H]1CC[C@H]1C=O, C7H12O2 (isolated molecules, harmonic)

Vibrational wavenumbers, cm⁻¹: 52, 85, 136, 141, 182, 230, 261, 298, 341, 397, 508, 633, 704, 768, 826, 899, 940, 956, 968, 984, 1000, 1058, 1089, 1134, 1144, 1173, 1186, 1221, 1230, 1239, 1256, 1266, 1279, 1301, 1349, 1370, 1420, 1433, 1482, 1489, 1501, 1507, 1512, 1524, 1761, 2958, 2980, 3002, 3017, 3062, 3064, 3075, 3084, 3099, 3120, 3142, 3145
Zero-point energy: 478.4 kJ/mol
Entropy at 298.15 K (vibrations below 60 cm^-1 counted as 60): 401.3 J/(mol K)
Rotational constants (GHz): 2.344, 1.392, 1.017